Bond lengths and angles of CSCOC(=N)CCF, computed (isolated molecules, atoms numbered as in the SMILES, hydrogens last):

| bond | length (Å) |
| --- | --- |
| C1-S2 | 1.802 |
| S2-C3 | 1.789 |
| C3-O4 | 1.428 |
| O4-C5 | 1.353 |
| C5=N6 | 1.265 |
| C5-C7 | 1.503 |
| C7-C8 | 1.512 |
| C8-F9 | 1.386 |

| angle | value (degrees) |
| --- | --- |
| C1-S2-C3 | 98.5 |
| S2-C3-O4 | 113.4 |
| C3-O4-C5 | 116.0 |
| O4-C5-N6 | 121.4 |
| O4-C5-C7 | 110.1 |
| N6-C5-C7 | 128.4 |
| C5-C7-C8 | 112.5 |
| C7-C8-F9 | 109.6 |